Loss of water by substituent (computed, gas phase, 298.15 K, ±3 kJ/mol)

| substituent | molecule | product | reaction enthalpy (kJ/mol) |
| --- | --- | --- | --- |
| acetyl | CC(=O)C(O)(C#N)C[N+](=O)[O-] | CC(=O)C(C#N)=C[N+](=O)[O-] + O | 59 |
| 4-methylphenyl | Cc1ccc(C(O)(C#N)C[N+](=O)[O-])cc1 | Cc1ccc(C(C#N)=C[N+](=O)[O-])cc1 + O | 44 |
| amino | N#CC(N)(O)C[N+](=O)[O-] | N#CC(N)=C[N+](=O)[O-] + O | 19 |
| vinyl | C=CC(O)(C#N)C[N+](=O)[O-] | C=CC(C#N)=C[N+](=O)[O-] + O | 35 |
| methylsulfonyl | CS(=O)(=O)C(O)(C#N)C[N+](=O)[O-] | CS(=O)(=O)C(C#N)=C[N+](=O)[O-] + O | 66 |
| H | N#CC(O)C[N+](=O)[O-] | N#CC=C[N+](=O)[O-] + O | 41 |
| methylthio | CSC(O)(C#N)C[N+](=O)[O-] | CSC(C#N)=C[N+](=O)[O-] + O | 36 |